Bond lengths and angles, calculated (isolated molecules, atoms numbered as in the SMILES, hydrogens last):

C=C(C)[C@@H](Br)CCOC(C)=O

bond: length (Å)
C1=C2: 1.335
C2-C3: 1.499
C2-C4: 1.497
C4-Br5: 1.979
C4-C6: 1.519
C6-C7: 1.514
C7-O8: 1.439
O8-C9: 1.347
C9-C10: 1.499
C9=O11: 1.204

angle: value (degrees)
C1-C2-C3: 122.7
C1-C2-C4: 119.4
C3-C2-C4: 118.0
C2-C4-Br5: 108.9
C2-C4-C6: 114.1
Br5-C4-C6: 109.1
C4-C6-C7: 113.6
C6-C7-O8: 111.1
C7-O8-C9: 115.6
O8-C9-C10: 110.9
O8-C9-O11: 123.7
C10-C9-O11: 125.5

N#Cc1nncn1C(=O)[C@@H](C(=O)O)C(=O)[C@@H]1CCc2[nH]nnc2C1

bond: length (Å)
N1#C2: 1.157
C2-C3: 1.421
C3:N4: 1.306
N4:N5: 1.379
N5:C6: 1.301
C6:N7: 1.373
N7-C8: 1.430
C8=O9: 1.196
C8-C10: 1.514
C10-C11: 1.525
C11=O12: 1.198
C11-O13: 1.335
C10-C14: 1.544
C14=O15: 1.208
C14-C16: 1.524
C16-C17: 1.537
C17-C18: 1.535
C18-C19: 1.487
C19:N20: 1.348
N20:N21: 1.345
N21:N22: 1.304
N22:C23: 1.362
C23-C24: 1.490
N7:C3: 1.379
C24-C16: 1.535
C23:C19: 1.369

angle: value (degrees)
N1-C2-C3: 178.6
C2-C3-N4: 123.4
C2-C3-N7: 125.5
N4-C3-N7: 111.1
C3-N4-N5: 107.1
N4-N5-C6: 107.5
N5-C6-N7: 111.3
C6-N7-C8: 122.8
C6-N7-C3: 103.0
C8-N7-C3: 134.2
N7-C8-O9: 118.4
N7-C8-C10: 117.0
O9-C8-C10: 124.6
C8-C10-C11: 108.4

N#Cc1nncn1C(=O)[C@@H](C(=O)O)C(=O)[C@H]1CCc2[nH]nnc2C1

bond: length (Å)
N1#C2: 1.157
C2-C3: 1.421
C3:N4: 1.305
N4:N5: 1.382
N5:C6: 1.299
C6:N7: 1.375
N7-C8: 1.419
C8=O9: 1.198
C8-C10: 1.514
C10-C11: 1.518
C11=O12: 1.199
C11-O13: 1.338
C10-C14: 1.541
C14=O15: 1.208
C14-C16: 1.510
C16-C17: 1.540
C17-C18: 1.532
C18-C19: 1.487
C19:N20: 1.350
N20:N21: 1.347
N21:N22: 1.301
N22:C23: 1.363
C23-C24: 1.489
N7:C3: 1.381
C24-C16: 1.542
C23:C19: 1.368

angle: value (degrees)
N1-C2-C3: 177.8
C2-C3-N4: 123.7
C2-C3-N7: 125.2
N4-C3-N7: 111.1
C3-N4-N5: 107.1
N4-N5-C6: 107.5
N5-C6-N7: 111.3
C6-N7-C8: 122.8
C6-N7-C3: 103.0
C8-N7-C3: 134.1
N7-C8-O9: 118.9
N7-C8-C10: 118.2
O9-C8-C10: 122.9
C8-C10-C11: 107.4

COC[C@@](OC(F)(F)F)(Sc1nc(F)ns1)B(O)OC(=O)OC

bond: length (Å)
C1-O2: 1.412
O2-C3: 1.402
C3-C4: 1.527
C4-O5: 1.430
O5-C6: 1.344
C6-F7: 1.320
C6-F8: 1.339
C6-F9: 1.334
C4-S10: 1.832
S10-C11: 1.728
C11:N12: 1.311
N12:C13: 1.355
C13-F14: 1.311
C13:N15: 1.296
N15:S16: 1.656
C4-B17: 1.612
B17-O18: 1.342
B17-O19: 1.395
O19-C20: 1.329
C20=O21: 1.211
C20-O22: 1.320
O22-C23: 1.434
S16:C11: 1.719

angle: value (degrees)
C1-O2-C3: 111.5
O2-C3-C4: 106.6
C3-C4-O5: 114.8
C3-C4-S10: 105.9
C3-C4-B17: 107.0
O5-C4-S10: 110.9
O5-C4-B17: 107.2
S10-C4-B17: 111.0
C4-O5-C6: 121.2
O5-C6-F7: 107.6
O5-C6-F8: 113.4
O5-C6-F9: 113.0
F7-C6-F8: 108.3
F7-C6-F9: 107.9